# Computed bond strengths (gas phase, 298.15 K, some bonds left out, from a machine-learned potential, ±0.5 kcal/mol)

## CCP(C[N+](=O)[O-])c1cccc2nn(P(C)C)nc12

bond: radicals formed, bond dissociation enthalpy (kcal/mol)
C-P: [CH2]C + CP(C)n1nc2cccc([P]C[N+](=O)[O-])c2n1, 71.5
C-P: CC[P]c1cccc2nn(P(C)C)nc12 + [CH2][N+](=O)[O-], 71.7
C-P: CCP(C[N+](=O)[O-])c1cccc2nn([P]C)nc12 + [CH3], 73.0
N-P: CCP(C[N+](=O)[O-])c1cccc2c1=N[N]N=2 + C[P]C, 81.9
C-C: [CH3] + [CH2]P(C[N+](=O)[O-])c1cccc2nn(P(C)C)nc12, 86.0
C-P: CC[P]C[N+](=O)[O-] + CP(C)n1nc2[c]cccc2n1, 91.4
C-H: CCP([CH][N+](=O)[O-])c1cccc2nn(P(C)C)nc12 + [H], 92.8
C-H: C[CH]P(C[N+](=O)[O-])c1cccc2nn(P(C)C)nc12 + [H], 95.5
C-H: [CH2]P(C)n1nc2cccc(P(CC)C[N+](=O)[O-])c2n1 + [H], 99.9
C-H: [CH2]CP(C[N+](=O)[O-])c1cccc2nn(P(C)C)nc12 + [H], 100.0
C-H: CCP(C[N+](=O)[O-])c1[c]ccc2nn(P(C)C)nc12 + [H], 111.9
C-H: CCP(C[N+](=O)[O-])c1c[c]cc2nn(P(C)C)nc12 + [H], 112.9
C-H: CCP(C[N+](=O)[O-])c1cc[c]c2nn(P(C)C)nc12 + [H], 114.3

## CCSC(OCP(C)c1n[nH]nc1Oc1nncs1)C(=O)OC

C-S: CC[S] + COC(=O)[CH]OCP(C)c1n[nH]nc1Oc1nncs1, 64.1
C-O: CCS[CH]C(=O)OC + CP(C[O])c1n[nH]nc1Oc1nncs1, 66.4
C-P: [CH2]OC(SCC)C(=O)OC + C[P]c1n[nH]nc1Oc1nncs1, 68.9
C-P: CCSC(OC[P]c1n[nH]nc1Oc1nncs1)C(=O)OC + [CH3], 71.6
C-S: [CH2]C + COC(=O)C([S])OCP(C)c1n[nH]nc1Oc1nncs1, 75.9
C-O: CCSC(OCP(C)c1n[nH]nc1[O])C(=O)OC + [c]1nncs1, 78.2
C-O: CCSC([O])C(=O)OC + [CH2]P(C)c1n[nH]nc1Oc1nncs1, 78.8
C-O: CCSC(OCP(C)c1[c]n[nH]n1)C(=O)OC + [O]c1nncs1, 82.8
C-C: CCS[CH]OCP(C)c1n[nH]nc1Oc1nncs1 + CO[C]=O, 83.5
C-C: [CH3] + [CH2]SC(OCP(C)c1n[nH]nc1Oc1nncs1)C(=O)OC, 83.8
C-O: CCSC(OCP(C)c1n[nH]nc1Oc1nncs1)C([O])=O + [CH3], 86.7
C-H: CCS[C](OCP(C)c1n[nH]nc1Oc1nncs1)C(=O)OC + [H], 87.1
C-H: CCSC(O[CH]P(C)c1n[nH]nc1Oc1nncs1)C(=O)OC + [H], 93.6
C-H: C[CH]SC(OCP(C)c1n[nH]nc1Oc1nncs1)C(=O)OC + [H], 94.8
C-H: [CH2]P(COC(SCC)C(=O)OC)c1n[nH]nc1Oc1nncs1 + [H], 98.0
C-P: CCSC(OC[P]C)C(=O)OC + [c]1n[nH]nc1Oc1nncs1, 98.2
C-H: [CH2]CSC(OCP(C)c1n[nH]nc1Oc1nncs1)C(=O)OC + [H], 100.5
C-O: CCSC([C]=O)OCP(C)c1n[nH]nc1Oc1nncs1 + C[O], 101.3
N-H: CCSC(OCP(C)C1=N[N]N=C1Oc1nncs1)C(=O)OC + [H], 101.5
C-H: [CH2]OC(=O)C(OCP(C)c1n[nH]nc1Oc1nncs1)SCC + [H], 101.9
C-H: CCSC(OCP(C)c1n[nH]nc1Oc1nn[c]s1)C(=O)OC + [H], 113.4

## CCSC12CCCOC1CCC(NCc1cccc3sccc13)N2

C-S: CC[S] + c1cc(CNC2CCC3OCCC[C]3N2)c2ccsc2c1, 70.9
C-S: [CH2]C + [S]C12CCCOC1CCC(NCc1cccc3sccc13)N2, 74.6
C-N: CCSC12CCCOC1CCC([NH])N2 + [CH2]c1cccc2sccc12, 75.9
C-H: CCSC12CCCOC1CCC(N[CH]c1cccc3sccc13)N2 + [H], 82.2
C-N: CCSC12CCCOC1CC[CH]N2 + [NH]Cc1cccc2sccc12, 84.8
C-C: [CH3] + [CH2]SC12CCCOC1CCC(NCc1cccc3sccc13)N2, 86.2
C-H: C[CH]SC12CCCOC1CCC(NCc1cccc3sccc13)N2 + [H], 94.6
C-H: CCSC12CCCOC1CC[C](NCc1cccc3sccc13)N2 + [H], 96.6
C-H: CCSC12CCCO[C]1CCC(NCc1cccc3sccc13)N2 + [H], 97.1
C-C: [CH2]NC1CCC2OCCCC2(SCC)N1 + [c]1cccc2sccc12, 98.9
N-H: CCSC12CCCOC1CCC(NCc1cccc3sccc13)[N]2 + [H], 99.5
C-H: CCSC12CCCOC1C[CH]C(NCc1cccc3sccc13)N2 + [H], 100.2
C-H: CCSC12CC[CH]OC1CCC(NCc1cccc3sccc13)N2 + [H], 100.6
C-H: CCSC12[CH]CCOC1CCC(NCc1cccc3sccc13)N2 + [H], 102.5
N-H: CCSC12CCCOC1CCC([N]Cc1cccc3sccc13)N2 + [H], 102.9
C-H: CCSC12CCCOC1[CH]CC(NCc1cccc3sccc13)N2 + [H], 104.1
C-H: [CH2]CSC12CCCOC1CCC(NCc1cccc3sccc13)N2 + [H], 104.3
C-H: CCSC12C[CH]COC1CCC(NCc1cccc3sccc13)N2 + [H], 106.0
C-H: CCSC12CCCOC1CCC(NCc1[c]ccc3sccc13)N2 + [H], 118.8
C-H: CCSC12CCCOC1CCC(NCc1c[c]cc3sccc13)N2 + [H], 119.0
C-H: CCSC12CCCOC1CCC(NCc1cc[c]c3sccc13)N2 + [H], 119.8
C-H: CCSC12CCCOC1CCC(NCc1cccc3sc[c]c13)N2 + [H], 120.9
C-H: CCSC12CCCOC1CCC(NCc1cccc3s[c]cc13)N2 + [H], 121.2

## CCSc1cccnc1

C-S: [CH2]C + [S]c1cccnc1, 67.3
C-C: [CH3] + [CH2]Sc1cccnc1, 83.0
C-S: CC[S] + [c]1cccnc1, 87.0
C-H: C[CH]Sc1cccnc1 + [H], 93.3
C-H: [CH2]CSc1cccnc1 + [H], 100.7
C-H: CCSc1[c]nccc1 + [H], 106.0
C-H: CCSc1cc[c]nc1 + [H], 107.5
C-H: CCSc1[c]ccnc1 + [H], 111.5
C-H: CCSc1c[c]cnc1 + [H], 112.8

## CCSc1nc(C)co1

C-S: [CH2]C + Cc1coc([S])n1, 67.8
C-C: [CH3] + [CH2]Sc1nc(C)co1, 84.9
C-H: [CH2]c1coc(SCC)n1 + [H], 90.6
C-S: CC[S] + Cc1co[c]n1, 94.7
C-H: C[CH]Sc1nc(C)co1 + [H], 95.3
C-H: [CH2]CSc1nc(C)co1 + [H], 100.9
C-C: CCSc1n[c]co1 + [CH3], 111.7
C-H: CCSc1nc(C)[c]o1 + [H], 121.7

## CCSc1nnc(O)s1

C-S: [CH2]C + Oc1nnc([S])s1, 68.5
O-H: CCSc1nnc([O])s1 + [H], 79.3
C-C: [CH3] + [CH2]Sc1nnc(O)s1, 85.1
C-S: CC[S] + Oc1nn[c]s1, 89.5
C-H: C[CH]Sc1nnc(O)s1 + [H], 95.4
C-H: [CH2]CSc1nnc(O)s1 + [H], 100.8
C-O: CCSc1nn[c]s1 + [OH], 113.6

## CC[Si](C)(C)C1CC1OC(F)(F)F

C-C: [CH3] + [CH2][Si](C)(C)C1CC1OC(F)(F)F, 86.5
C-Si: [CH2]C + C[Si](C)C1CC1OC(F)(F)F, 89.2
C-Si: CC[Si](C)C1CC1OC(F)(F)F + [CH3], 92.8
C-H: C[CH][Si](C)(C)C1CC1OC(F)(F)F + [H], 96.7
C-H: [CH2]C[Si](C)(C)C1CC1OC(F)(F)F + [H], 98.3
C-H: [CH2][Si](C)(CC)C1CC1OC(F)(F)F + [H], 101.3
C-Si: CC[Si](C)C + FC(F)(F)OC1[CH]C1, 101.4
C-H: CC[Si](C)(C)[C]1CC1OC(F)(F)F + [H], 102.6
C-H: CC[Si](C)(C)C1C[C]1OC(F)(F)F + [H], 105.7
C-O: CC[Si](C)(C)C1[CH]C1 + [O]C(F)(F)F, 106.5
C-H: CC[Si](C)(C)C1[CH]C1OC(F)(F)F + [H], 107.4
C-F: CC[Si](C)(C)C1CC1O[C](F)F + [F], 128.4

## CC[Si](C)(C)C1CS1

C-C: [CH3] + [CH2][Si](C)(C)C1CS1, 86.2
C-Si: [CH2]C + C[Si](C)C1CS1, 88.2
C-Si: CC[Si](C)C1CS1 + [CH3], 92.1
C-Si: CC[Si](C)C + [CH]1CS1, 94.0
C-H: CC[Si](C)(C)[C]1CS1 + [H], 94.7
C-H: C[CH][Si](C)(C)C1CS1 + [H], 96.9
C-H: [CH2]C[Si](C)(C)C1CS1 + [H], 98.3
C-H: [CH2][Si](C)(CC)C1CS1 + [H], 101.1
C-H: CC[Si](C)(C)C1[CH]S1 + [H], 101.3